Conformers (calculated, gas phase, atoms numbered as in the SMILES, hydrogens last, ±0.4 kJ/mol)

CC(C)[C@H]1C[C@@H](C(=O)O)CO1:

{"conformer": "1", "shape": "C1-C2-C4-C5 61°; C5-C6-C7-O8 113°; C6-C7-O9-H23 179°", "energy_above_the_lowest_kj_per_mol": 0.00}
{"conformer": "2", "shape": "C1-C2-C4-C5 63°; C5-C6-C7-O8 -4°; C6-C7-O9-H23 180°", "energy_above_the_lowest_kj_per_mol": 0.23}
{"conformer": "3", "shape": "C1-C2-C4-C5 -176°; C5-C6-C7-O8 13°; C6-C7-O9-H23 -177°", "energy_above_the_lowest_kj_per_mol": 1.64}
{"conformer": "4", "shape": "C1-C2-C4-C5 -174°; C5-C6-C7-O8 -110°; C6-C7-O9-H23 3°; hydrogen bond O9-H···O11 1.90 Å", "energy_above_the_lowest_kj_per_mol": 3.62}
{"conformer": "5", "shape": "C1-C2-C4-C5 -58°; C5-C6-C7-O8 86°; C6-C7-O9-H23 177°", "energy_above_the_lowest_kj_per_mol": 4.55}

O=C(O)C[C@H]1C[C@H]1/C=C/c1ccc([N+](=O)[O-])cc1:

{"conformer": "1", "shape": "O1-C2-O3-H19 1°; O1-C2-C4-C5 10°; C2-C4-C5-C6 -146°; C6-C7-C8-C9 -12°; C8-C9-C10-C11 -7°", "energy_above_the_lowest_kj_per_mol": 0.00}
{"conformer": "2", "shape": "O1-C2-O3-H19 0°; O1-C2-C4-C5 -14°; C2-C4-C5-C6 -149°; C6-C7-C8-C9 -160°; C8-C9-C10-C11 162°", "energy_above_the_lowest_kj_per_mol": 0.88}
{"conformer": "3", "shape": "O1-C2-O3-H19 0°; O1-C2-C4-C5 104°; C2-C4-C5-C6 -148°; C6-C7-C8-C9 -24°; C8-C9-C10-C11 -28°", "energy_above_the_lowest_kj_per_mol": 1.03}
{"conformer": "4", "shape": "O1-C2-O3-H19 0°; O1-C2-C4-C5 1°; C2-C4-C5-C6 83°; C6-C7-C8-C9 -17°; C8-C9-C10-C11 166°", "energy_above_the_lowest_kj_per_mol": 4.77}